# Computed effects of one substituent (gas phase, 298.15 K, machine-learned potential, ±0.6 kcal/mol)

## Bond dissociation enthalpy

{"substituent": "methoxycarbonyl", "molecule": "C=C(C)C(CN)CC(=O)OC", "product": "[CH2]C(CC(=O)OC)C(=C)C + [NH2]", "bond_dissociation_enthalpy_kcal_per_mol": 86.1}
{"substituent": "propargyl", "molecule": "C#CCCC(CN)C(=C)C", "product": "C#CCCC([CH2])C(=C)C + [NH2]", "bond_dissociation_enthalpy_kcal_per_mol": 86.2}
{"substituent": "phenoxy", "molecule": "C=C(C)C(CN)COc1ccccc1", "product": "[CH2]C(COc1ccccc1)C(=C)C + [NH2]", "bond_dissociation_enthalpy_kcal_per_mol": 86.3}
{"substituent": "4-methylphenyl", "molecule": "C=C(C)C(CN)Cc1ccc(C)cc1", "product": "[CH2]C(Cc1ccc(C)cc1)C(=C)C + [NH2]", "bond_dissociation_enthalpy_kcal_per_mol": 86.4}
{"substituent": "H", "molecule": "C=C(C)C(C)CN", "product": "[CH2]C(C)C(=C)C + [NH2]", "bond_dissociation_enthalpy_kcal_per_mol": 86.4}
{"substituent": "acetamido", "molecule": "C=C(C)C(CN)CNC(C)=O", "product": "[CH2]C(CNC(C)=O)C(=C)C + [NH2]", "bond_dissociation_enthalpy_kcal_per_mol": 86.4}
{"substituent": "vinyl", "molecule": "C=CCC(CN)C(=C)C", "product": "[CH2]C(CC=C)C(=C)C + [NH2]", "bond_dissociation_enthalpy_kcal_per_mol": 86.5}
{"substituent": "methylsulfonyl", "molecule": "C=C(C)C(CN)CS(C)(=O)=O", "product": "[CH2]C(CS(C)(=O)=O)C(=C)C + [NH2]", "bond_dissociation_enthalpy_kcal_per_mol": 86.6}

## Loss of water

{"substituent": "methyl", "molecule": "CC(CO)CCc1ccccc1", "product": "C=C(C)CCc1ccccc1 + O", "reaction_enthalpy_kcal_per_mol": 6.4}
{"substituent": "trimethylsilyl", "molecule": "C[Si](C)(C)C(CO)CCc1ccccc1", "product": "C=C(CCc1ccccc1)[Si](C)(C)C + O", "reaction_enthalpy_kcal_per_mol": 6.4}
{"substituent": "cyanomethyl", "molecule": "N#CCC(CO)CCc1ccccc1", "product": "C=C(CC#N)CCc1ccccc1 + O", "reaction_enthalpy_kcal_per_mol": 8.1}
{"substituent": "hydroxymethyl", "molecule": "OCC(CO)CCc1ccccc1", "product": "C=C(CO)CCc1ccccc1 + O", "reaction_enthalpy_kcal_per_mol": 8.2}
{"substituent": "H", "molecule": "OCCCCc1ccccc1", "product": "C=CCCc1ccccc1 + O", "reaction_enthalpy_kcal_per_mol": 8.4}
{"substituent": "trifluoromethyl", "molecule": "OCC(CCc1ccccc1)C(F)(F)F", "product": "C=C(CCc1ccccc1)C(F)(F)F + O", "reaction_enthalpy_kcal_per_mol": 9.2}
{"substituent": "chloro", "molecule": "OCC(Cl)CCc1ccccc1", "product": "C=C(Cl)CCc1ccccc1 + O", "reaction_enthalpy_kcal_per_mol": 9.7}